## Calculated bond dissociation enthalpies (isolated molecules, 298.15 K, ±0.5 kcal/mol)

### COC(=O)COC(=O)c1cccc([N+](=O)[O-])c1

bond	radicals formed	bond dissociation enthalpy (kcal/mol)
C-H	COC(=O)COC(=O)c1[c]c([N+](=O)[O-])ccc1 + [H]	116.7
C-H	COC(=O)COC(=O)c1cc[c]c([N+](=O)[O-])c1 + [H]	115.7
C-H	COC(=O)COC(=O)c1[c]ccc([N+](=O)[O-])c1 + [H]	114.8
C-H	COC(=O)COC(=O)c1c[c]cc([N+](=O)[O-])c1 + [H]	113.9
C-C	COC(=O)CO[C]=O + O=[N+]([O-])c1c[c]ccc1	108.9
C-O	COC(=O)C[O] + O=[C]c1cccc([N+](=O)[O-])c1	103.1
C-O	C[O] + O=[C]COC(=O)c1cccc([N+](=O)[O-])c1	100.8
C-H	[CH2]OC(=O)COC(=O)c1cccc([N+](=O)[O-])c1 + [H]	100.1
C-H	COC(=O)[CH]OC(=O)c1cccc([N+](=O)[O-])c1 + [H]	93.4
C-C	CO[C]=O + [CH2]OC(=O)c1cccc([N+](=O)[O-])c1	90.9
C-O	[CH3] + [O]C(=O)COC(=O)c1cccc([N+](=O)[O-])c1	90.3
C-O	[CH2]C(=O)OC + [O]C(=O)c1cccc([N+](=O)[O-])c1	84.6
C-N	COC(=O)COC(=O)c1c[c]ccc1 + O=[N+][O-]	73.0

### Nc1ccc(CO)[nH]1

bond	radicals formed	bond dissociation enthalpy (kcal/mol)
C-H	Nc1[c]cc(CO)[nH]1 + [H]	119.6
C-H	Nc1c[c]c(CO)[nH]1 + [H]	118.9
C-N	[NH2] + OCc1cc[c][nH]1	108.5
C-C	Nc1cc[c][nH]1 + [CH2]O	108.0
O-H	Nc1ccc(C[O])[nH]1 + [H]	105.7
C-H	Nc1ccc([CH]O)[nH]1 + [H]	83.8
C-O	[CH2]c1ccc(N)[nH]1 + [OH]	78.9
N-H	[NH]c1ccc(CO)[nH]1 + [H]	78.4
N-H	NC1=CC=C(CO)[N]1 + [H]	76.3

### O=S(=O)(CCO)NCCl

bond	radicals formed	bond dissociation enthalpy (kcal/mol)
O-H	[O]CCS(=O)(=O)NCCl + [H]	109.2
N-H	O=S(=O)(CCO)[N]CCl + [H]	104.4
C-H	O=S(=O)([CH]CO)NCCl + [H]	99.5
C-H	O=S(=O)(CCO)N[CH]Cl + [H]	96.8
C-H	O=S(=O)(C[CH]O)NCCl + [H]	94.3
C-O	[CH2]CS(=O)(=O)NCCl + [OH]	94.0
C-C	[CH2]S(=O)(=O)NCCl + [CH2]O	90.2
C-N	[NH]S(=O)(=O)CCO + [CH2]Cl	87.9
C-Cl	[CH2]NS(=O)(=O)CCO + [Cl]	80.7
C-S	O=[S](=O)NCCl + [CH2]CO	77.0
N-S	O=[S](=O)CCO + [NH]CCl	74.7

### CN(C)c1ccnc(C(C)(C)C)n1

bond	radicals formed	bond dissociation enthalpy (kcal/mol)
C-H	CN(C)c1[c]cnc(C(C)(C)C)n1 + [H]	112.8
C-H	CN(C)c1c[c]nc(C(C)(C)C)n1 + [H]	106.2
C-H	[CH2]C(C)(C)c1nccc(N(C)C)n1 + [H]	102.9
C-N	C[N]C + CC(C)(C)c1n[c]ccn1	98.4
C-C	CN(C)c1ccn[c]n1 + C[C](C)C	97.7
C-H	[CH2]N(C)c1ccnc(C(C)(C)C)n1 + [H]	91.2
C-N	[CH3] + C[N]c1ccnc(C(C)(C)C)n1	78.5
C-C	C[C](C)c1nccc(N(C)C)n1 + [CH3]	76.6

### CS(=O)(=O)c1ccc(C2CC2)nn1

bond	radicals formed	bond dissociation enthalpy (kcal/mol)
C-H	CS(=O)(=O)c1[c]cc(C2CC2)nn1 + [H]	114.2
C-C	CS(=O)(=O)c1cc[c]nn1 + [CH]1CC1	114.0
C-H	CS(=O)(=O)c1c[c]c(C2CC2)nn1 + [H]	112.0
C-H	CS(=O)(=O)c1ccc(C2[CH]C2)nn1 + [H]	109.1
C-H	[CH2]S(=O)(=O)c1ccc(C2CC2)nn1 + [H]	104.8
C-H	CS(=O)(=O)c1ccc([C]2CC2)nn1 + [H]	101.5
C-S	C[S](=O)=O + [c]1ccc(C2CC2)nn1	77.6
C-S	[CH3] + O=[S](=O)c1ccc(C2CC2)nn1	74.0

### COC(C)(C)CS(C)(=O)=O

bond	radicals formed	bond dissociation enthalpy (kcal/mol)
C-H	[CH2]S(=O)(=O)CC(C)(C)OC + [H]	104.9
C-H	[CH2]C(C)(CS(C)(=O)=O)OC + [H]	102.3
C-H	COC(C)(C)[CH]S(C)(=O)=O + [H]	100.7
C-H	[CH2]OC(C)(C)CS(C)(=O)=O + [H]	96.2
C-C	CO[C](C)C + [CH2]S(C)(=O)=O	87.4
C-O	[CH3] + CC(C)([O])CS(C)(=O)=O	83.1
C-O	C[O] + C[C](C)CS(C)(=O)=O	82.3
C-C	CO[C](C)CS(C)(=O)=O + [CH3]	82.0
C-S	[CH2]C(C)(C)OC + C[S](=O)=O	71.7
C-S	COC(C)(C)C[S](=O)=O + [CH3]	71.6

### CS(=O)(=O)c1ccc(O)cn1

bond	radicals formed	bond dissociation enthalpy (kcal/mol)
C-H	CS(=O)(=O)c1[c]cc(O)cn1 + [H]	115.7
C-H	CS(=O)(=O)c1c[c]c(O)cn1 + [H]	113.4
C-O	CS(=O)(=O)c1cc[c]cn1 + [OH]	112.3
C-H	CS(=O)(=O)c1ccc(O)[c]n1 + [H]	107.5
C-H	[CH2]S(=O)(=O)c1ccc(O)cn1 + [H]	104.7
O-H	CS(=O)(=O)c1ccc([O])cn1 + [H]	90.7
C-S	C[S](=O)=O + Oc1cc[c]nc1	78.0
C-S	[CH3] + O=[S](=O)c1ccc(O)cn1	72.9

### C#CCC(C)CCO

bond	radicals formed	bond dissociation enthalpy (kcal/mol)
C-H	[C]#CCC(C)CCO + [H]	132.9
C-C	[C]#C + [CH2]C(C)CCO	126.1
O-H	C#CCC(C)CC[O] + [H]	105.0
C-H	C#CCC([CH2])CCO + [H]	102.4
C-H	C#CCC(C)[CH]CO + [H]	99.8
C-H	C#CC[C](C)CCO + [H]	97.1
C-H	C#CCC(C)C[CH]O + [H]	94.8
C-O	C#CCC(C)C[CH2] + [OH]	94.4
C-C	C#CC[CH]C + [CH2]CO	89.5
C-H	C#C[CH]C(C)CCO + [H]	89.4
C-C	C#CC[CH]CCO + [CH3]	88.8
C-C	C#CCC([CH2])C + [CH2]O	86.9
C-C	C#C[CH2] + C[CH]CCO	77.8